Calculated positions (Å), displacements from the relaxed shape (Å), forces (eV/Å, ±0.009) and work on the way back, half of force times distance (eV), a distorted molecule. Atoms in the order of the SMILES, hydrogens last

**Br[C@@H]1O[C@@H]1c1ccccc1**

{"atoms": ["Br", "C", "O", "C", "C", "C", "C", "C", "C", "C", "H", "H", "H", "H", "H", "H", "H"],
 "positions": [[2.87, -1.43, -0.26], [1.27, -2.3, -0.76], [0.59, -1.86, -1.88], [-0.06, -1.68, -0.63], [-0.23, -0.3, -0.15], [-1.0, -0.08, 0.98], [-1.17, 1.16, 1.49], [-0.61, 2.28, 0.84], [0.13, 2.06, -0.32], [0.3, 0.76, -0.8], [1.33, -3.39, -0.72], [-0.93, -2.38, -0.46], [-1.41, -0.91, 1.56], [-1.75, 1.36, 2.4], [-0.74, 3.29, 1.24], [0.57, 2.94, -0.82], [0.89, 0.64, -1.7]],
 "displacements": [[0.0, 0.01, -0.01], [0.01, 0.03, 0.01], [0.0, 0.02, 0.02], [-0.01, 0.01, -0.01], [0.01, 0.01, -0.01], [0.0, 0.02, -0.03], [0.01, -0.03, -0.01], [0.01, 0.01, 0.0], [0.01, -0.01, 0.0], [-0.01, -0.02, 0.01], [-0.06, 0.01, -0.04], [-0.03, -0.02, 0.01], [0.04, 0.03, 0.04], [0.02, 0.02, 0.0], [0.02, 0.01, 0.02], [0.01, 0.03, 0.02], [0.0, 0.03, 0.01]],
 "forces": [[0.23, 0.1, 0.07], [-0.63, -1.19, 0.03], [0.05, 0.33, -0.8], [-0.74, -0.58, 0.47], [-1.03, -1.35, 0.51], [0.06, -1.46, 0.59], [-0.46, 2.6, 0.83], [0.0, -0.57, 0.0], [-0.06, 1.25, 0.23], [1.13, 1.56, -1.25], [0.42, 0.38, 0.24], [0.98, 0.82, -0.11], [0.02, -0.02, -0.42], [0.32, -0.44, -0.49], [0.03, -0.36, -0.15], [-0.22, -0.86, 0.16], [-0.11, -0.21, 0.09]],
 "work": [[0.0], [0.02], [0.0], [0.0], [0.01], [0.02], [0.05], [0.0], [0.01], [0.03], [0.02], [0.02], [0.01], [0.0], [0.0], [0.01], [0.0]]}

Sum of the work: 0.21 eV. Energy above the relaxed shape: 0.22 eV